**Geometry (calculated, isolated molecules, Å, at the energy minimum)**

**CC(C)c1nccc(CO)n1, C8H12N2O**

Rotational constants (GHz): 1.503, 0.901, 0.643

23
CC(C)c1nccc(CO)n1
O 2.0290 -1.0350 2.1902
H 3.1348 -0.4085 -1.7555
H 3.5038 -0.2433 1.0046
C 2.1197 -0.2173 -1.4399
H -2.3474 0.8852 -1.0910
C -0.3999 0.2639 -0.6684
H -2.8523 1.8285 1.1599
C -1.8266 1.6102 0.8649
C 1.7117 -0.4237 -0.1246
H 1.1103 -0.7681 2.0454
H 1.3962 0.4308 -3.3566
H -1.9252 -1.1317 1.1652
H 3.0408 -1.9012 0.6279
N -0.1040 0.4906 -1.9462
C -1.8090 0.5294 -0.2134
N 0.4633 -0.1856 0.2574
H -3.4926 -0.5629 0.5803
H -1.3694 2.5327 0.5089
H -1.2797 1.2743 1.7452
C 2.6523 -0.9271 0.9406
C 1.1599 0.2450 -2.3168
H -2.4562 -1.5308 -0.4718
C -2.4594 -0.7553 0.2935

**CC/C=C/C(=O)OCc1ccc(N)cc1, C12H15NO2**

Rotational constants (GHz): 1.234, 0.231, 0.224

30
CC/C=C/C(=O)OCc1ccc(N)cc1
H -2.1981 -1.3748 -1.7210
C -0.9726 -0.1774 2.2257
C -1.2347 -1.3986 -1.2188
C 0.4438 0.8770 -3.7449
O 0.1856 -1.8640 0.9873
H 2.4454 1.5804 -5.2220
C -1.5802 1.4705 4.5824
H 1.4444 -1.8693 -1.2301
C 1.7864 0.5130 -3.6255
H -1.7497 0.5643 2.1147
C -0.3047 -0.3656 3.3658
H -1.3365 2.2245 3.8346
H -1.5584 0.5435 -3.0765
C -0.5137 0.3899 4.6379
N 2.7703 1.1770 -4.3597
C 1.1623 -1.1055 -1.9415
C 2.1340 -0.4852 -2.7129
H 0.4580 -1.1370 3.3683
O -1.4647 -0.6755 0.0138
H 3.1724 -0.7723 -2.6071
H 0.1594 1.6512 -4.4460
H 0.4454 0.8246 4.9326
H -0.9697 -2.4241 -0.9741
H -2.5534 1.0501 4.3310
C -0.5212 0.2513 -2.9691
C -0.6612 -1.0040 1.0416
H -1.6693 1.9692 5.5455
H -0.7526 -0.3329 5.4230
H 3.6140 0.6464 -4.4968
C -0.1806 -0.7467 -2.0581

**CC/C=C\C(=O)OCc1ccc(N)cc1, C12H15NO2**

Rotational constants (GHz): 1.166, 0.271, 0.242

30
CC/C=C\C(=O)OCc1ccc(N)cc1
H 4.2091 -0.2473 -1.8965
C -1.1665 1.2703 2.5478
C -1.9822 0.2304 0.5516
H -0.3533 3.1631 0.8582
O 0.2778 0.6119 -1.6562
H -1.8214 0.4094 4.4006
H -0.8976 2.3638 -0.6356
C 2.5764 0.6018 -0.9616
C 3.1521 -0.0235 -1.9967
C 2.1089 -1.9557 -3.1764
C 1.1490 0.9745 -0.8995
C -1.8633 0.3531 3.3205
N -3.3830 -1.5292 3.4815
H 3.1658 0.8800 -0.1000
H -3.5878 -2.4028 3.0262
O 0.9323 1.7956 0.1451
H 3.2131 -0.3444 -4.0836
H 1.6776 -2.2936 -4.1173
C -2.6307 -0.6415 2.7107
H 1.6204 0.1146 -3.4740
H -2.0168 0.1728 -0.5274
H -0.5767 2.0355 3.0366
C 2.5041 -0.4806 -3.2654
C -1.2129 1.2244 1.1555
H -3.0277 -1.6746 4.4114
H -3.2829 -1.4509 0.8321
C -2.6847 -0.6896 1.3162
C -0.4402 2.2125 0.3389
H 1.3697 -2.0962 -2.3897
H 2.9713 -2.5838 -2.9531

**CCc1ccc(OCCS(N)(=O)=O)c(S(N)(=O)=O)c1, C10H16N2O5S2**

Rotational constants (GHz): 0.600, 0.191, 0.160

35
CCc1ccc(OCCS(N)(=O)=O)c(S(N)(=O)=O)c1
H -0.3440 3.0608 -0.2750
H -1.6293 -0.9470 -2.6346
H -0.4374 4.3031 2.4500
C 0.8531 -0.1854 1.4346
C -0.5175 0.9465 -0.1847
O -1.6757 -2.9570 -2.6663
H 0.5729 -1.6510 -2.2706
C 1.3610 1.0493 1.8357
H -1.1034 0.4238 -3.4742
H 0.9898 -2.6082 0.2769
C 0.9502 2.2378 1.2447
H 1.1989 -1.0844 1.9213
O -1.7916 2.2504 -2.0005
S -0.5149 -3.6176 -2.1561
H 0.9612 5.1261 3.1463
H 2.0984 1.0763 2.6279
O -2.9291 0.3395 -0.8861
C 0.5797 4.1619 2.8141
H 1.5178 4.2573 0.8768
C 0.0014 2.1650 0.2238
H -1.8046 -3.7617 -0.2213
H -0.2921 -4.6864 -0.0757
C -0.0950 -2.6132 0.4134
C -0.0963 -0.2432 0.4218
H 1.6501 -3.0039 -2.2874
O -0.1412 -4.9159 -2.6078
N -1.1359 -0.0579 -2.5862
O -0.6456 -1.3952 -0.0495
H -0.3090 -2.7519 1.4759
H 0.5349 3.4958 3.6753
H 2.4828 3.4477 2.0961
N 0.7324 -2.6317 -2.4664
C 1.4656 3.5679 1.7204
C -0.7273 -3.7351 -0.3739
S -1.7603 0.9374 -1.4387

**C=CC1CCN(Br)CC1, C7H12BrN**

Rotational constants (GHz): 4.254, 0.451, 0.423

21
C=CC1CCN(Br)CC1
H 1.7240 1.1383 0.6967
H 2.0419 -1.1241 -0.2656
H -1.7110 2.0638 3.1832
C -1.1851 1.2632 2.6838
N 0.7688 -0.7499 -1.9253
H 0.0548 -0.5649 1.3070
C 1.0255 0.7740 -0.0577
C 1.7122 -0.2906 -0.9011
C -0.2376 0.2265 0.6083
H -1.3048 2.1409 0.7892
H 2.5852 0.1198 -1.4039
H -1.5011 0.4058 -1.1266
H -0.0570 -2.2502 -0.6671
C -0.9558 1.2931 1.3722
C -0.3802 -1.4126 -1.3003
H -2.0022 -0.8636 -0.0114
Br 1.6611 -2.0263 -3.0152
H -1.0139 -1.8086 -2.0909
H 0.7598 1.6183 -0.6984
C -1.1346 -0.3855 -0.4682
H -0.8499 0.4326 3.2914

**CC(C)(C/C(C#N)=C/c1cccc(OC(F)(F)F)c1)c1nnns1, C15H13F3N4OS**

Rotational constants (GHz): 0.391, 0.122, 0.111

37
CC(C)(C/C(C#N)=C/c1cccc(OC(F)(F)F)c1)c1nnns1
C 1.4533 -1.5779 -1.4408
C 1.1509 -0.7261 -0.2318
C -1.6636 -0.7313 2.2273
C -0.4270 -0.2941 1.7353
S -1.7427 0.2438 -2.7057
H 2.2315 -2.0872 -4.0040
N -1.3505 -2.1593 -2.1997
C 0.8015 -1.0728 -2.7515
H 2.5312 -1.6244 -1.6033
F 0.6939 4.5249 4.3524
C -0.6920 -1.0808 -2.5552
F -1.2633 4.0046 3.6190
N 2.7524 1.2861 0.0754
C 1.1501 -2.0595 -3.8693
N -3.0503 -0.7169 -2.2844
H -0.4606 -1.8889 0.2993
H 0.6951 -1.7500 -4.8097
H -2.0856 1.4720 4.7771
H 0.8726 0.6309 -4.0824
C -1.6437 0.9673 3.9312
C 0.2050 0.7848 2.3670
H 2.3771 0.3252 -3.2138
H -3.2206 -0.4603 3.6741
O 0.2412 2.4337 4.1006
C 0.1057 -1.0055 0.5744
F 0.4456 3.7904 2.3438
C 2.0127 0.3992 -0.0328
H -2.1556 -1.5658 1.7456
N -2.6743 -1.9185 -2.0565
C 1.2914 0.3242 -3.1234
H 1.1635 1.1591 2.0449
C -0.4183 1.3914 3.4408
C -2.2665 -0.1081 3.3109
C 0.0282 3.6695 3.6024
H 0.7964 -3.0594 -3.6262
H 1.0210 1.0691 -2.3757
H 1.0943 -2.5893 -1.2551